Computed bond dissociation enthalpy by substituent (isolated molecules, 298.15 K, ±2 kJ/mol)

substituent	molecule	product	bond dissociation enthalpy (kJ/mol)
isopropyl	CC(C)c1cc([N+](=O)[O-])[nH]n1	CC(C)c1[c]c([N+](=O)[O-])[nH]n1 + [H]	510
ethyl	CCc1cc([N+](=O)[O-])[nH]n1	CCc1[c]c([N+](=O)[O-])[nH]n1 + [H]	510
cyclopropyl	O=[N+]([O-])c1cc(C2CC2)n[nH]1	O=[N+]([O-])c1[c]c(C2CC2)n[nH]1 + [H]	511
benzyl	O=[N+]([O-])c1cc(Cc2ccccc2)n[nH]1	O=[N+]([O-])c1[c]c(Cc2ccccc2)n[nH]1 + [H]	513
hydroxymethyl	O=[N+]([O-])c1cc(CO)n[nH]1	O=[N+]([O-])c1[c]c(CO)n[nH]1 + [H]	513
acetoxy	CC(=O)Oc1cc([N+](=O)[O-])[nH]n1	CC(=O)Oc1[c]c([N+](=O)[O-])[nH]n1 + [H]	514
trifluoromethyl	O=[N+]([O-])c1cc(C(F)(F)F)n[nH]1	O=[N+]([O-])c1[c]c(C(F)(F)F)n[nH]1 + [H]	519
methoxycarbonyl	COC(=O)c1cc([N+](=O)[O-])[nH]n1	COC(=O)c1[c]c([N+](=O)[O-])[nH]n1 + [H]	519
cyano	N#Cc1cc([N+](=O)[O-])[nH]n1	N#Cc1[c]c([N+](=O)[O-])[nH]n1 + [H]	519
formyl	O=Cc1cc([N+](=O)[O-])[nH]n1	O=Cc1[c]c([N+](=O)[O-])[nH]n1 + [H]	519
carboxy	O=C(O)c1cc([N+](=O)[O-])[nH]n1	O=C(O)c1[c]c([N+](=O)[O-])[nH]n1 + [H]	520
fluoro	O=[N+]([O-])c1cc(F)n[nH]1	O=[N+]([O-])c1[c]c(F)n[nH]1 + [H]	520